Reaction thermochemistry, computed (gas phase, 298.15 K, ±0.03 eV)

reaction	type	reaction enthalpy (eV)	Gibbs energy of reaction (eV)
CN(C)c1cc(CO)n[nH]1 + chlorine, ClCl -> CN(CCl)c1cc(CO)n[nH]1 + hydrogen chloride, Cl	chlorination of a saturated carbon	-1.412	-1.380
CN(C)c1cc(CO)n[nH]1 + chlorine, ClCl -> CN(C)c1[nH]nc(CO)c1Cl + hydrogen chloride, Cl	chlorination of the aromatic ring	-1.108	-1.083